Reaction enthalpies from bond strengths, calculated (isolated molecules, 298.15 K, bond dissociation enthalpies in kJ/mol, from a machine-learned potential, ±1.9 kJ/mol)

O=CCC=NCS + methane, C -> acetaldehyde, CC=O + CC=NCS; broken C-C in O=CCC=NCS 297.7, C-H in methane, C 438.0; formed C-C in acetaldehyde, CC=O 353.0, C-H in CC=NCS 379.8; ΔH 735.7 - 732.8 = 2.9 kJ/mol